**Conformers of O=C(c1ccccc1)[C@@H]1C[C@@H]2C[C@H](/N=N/c3ccsc3)CC[C@@H]2O1 (calculated, isolated molecules, atoms numbered as in the SMILES, hydrogens last, from a machine-learned potential, ±0.4 kJ/mol)**

conformer: shape, energy above the lowest (kJ/mol)
1: O1-C2-C3-C4 2°; O1-C2-C9-C10 -6°; C12-C13-N14-N15 119°; N14-N15-C16-C17 -1°, 0.00
2: O1-C2-C3-C4 -177°; O1-C2-C9-C10 -5°; C12-C13-N14-N15 111°; N14-N15-C16-C17 -1°, 0.39
3: O1-C2-C3-C4 177°; O1-C2-C9-C10 106°; C12-C13-N14-N15 111°; N14-N15-C16-C17 2°, 1.10
4: O1-C2-C3-C4 179°; O1-C2-C9-C10 104°; C12-C13-N14-N15 107°; N14-N15-C16-C17 1°, 1.20
5: O1-C2-C3-C4 1°; O1-C2-C9-C10 -5°; C12-C13-N14-N15 113°; N14-N15-C16-C17 176°, 5.02